**Conformers of C=C[C@H](OC/C=C\c1ccccc1)[N+](=O)[O-], computed (isolated molecules, atoms numbered as in the SMILES, hydrogens last, ±0.4 kJ/mol)**

{"conformer": "1", "shape": "C1-C2-C3-O4 -5°; C2-C3-O4-C5 169°; C3-O4-C5-C6 -70°; O4-C5-C6-C7 110°; C6-C7-C8-C9 -126°", "delta_e_kj_per_mol": 0.00}
{"conformer": "2", "shape": "C1-C2-C3-O4 -4°; C2-C3-O4-C5 154°; C3-O4-C5-C6 66°; O4-C5-C6-C7 -109°; C6-C7-C8-C9 123°", "delta_e_kj_per_mol": 1.27}
{"conformer": "3", "shape": "C1-C2-C3-O4 -137°; C2-C3-O4-C5 174°; C3-O4-C5-C6 -68°; O4-C5-C6-C7 114°; C6-C7-C8-C9 -130°", "delta_e_kj_per_mol": 1.79}
{"conformer": "4", "shape": "C1-C2-C3-O4 -136°; C2-C3-O4-C5 157°; C3-O4-C5-C6 68°; O4-C5-C6-C7 -111°; C6-C7-C8-C9 -56°", "delta_e_kj_per_mol": 2.07}
{"conformer": "5", "shape": "C1-C2-C3-O4 -2°; C2-C3-O4-C5 171°; C3-O4-C5-C6 -55°; O4-C5-C6-C7 -87°; C6-C7-C8-C9 -147°", "delta_e_kj_per_mol": 2.68}